## Geometry (computed, gas phase, Å, at the energy minimum)

24
C7H13NO3
H 3.3342 0.4328 1.6833
H 2.5194 0.1557 -0.5564
O 1.1254 -0.6448 -3.3435
H -0.2420 1.2888 1.2912
H -0.8190 -1.3876 -0.0076
O 1.3440 0.2552 1.1435
C -2.1086 0.8136 0.9818
H -2.0329 -0.0162 1.6936
H -1.3982 -1.7687 -2.6365
H -3.0465 1.3289 1.1817
H 0.3250 1.2060 -1.0912
C -2.1295 0.2674 -0.4397
C 2.4044 -0.0195 2.0362
H -3.0358 -0.3318 -0.5675
N -0.8433 -1.1016 -2.1264
C 0.3840 -0.5659 -2.3996
C -0.9240 -0.5916 -0.7505
H 2.5516 -1.0972 2.1436
O -1.0809 1.7580 1.2015
C 1.5899 -0.2582 -0.1539
C 0.4268 0.1241 -1.0262
H 2.1371 0.4067 2.9981
H 1.6971 -1.3489 -0.1058
H -2.1783 1.0951 -1.1499
SMILES: COC[C@H]1C(=O)N[C@@H]1CCO